Calculated bond strengths of CCc1cscc1C(=O)OC (gas phase, 298.15 K, ±0.5 kcal/mol)

bond: radicals formed, bond dissociation enthalpy (kcal/mol)
- C-C: methyl radical ([CH3]) + [CH2]c1cscc1C(=O)OC, 78.7
- C-O: CCc1cscc1C([O])=O + methyl radical ([CH3]), 87.7
- C-H: C[CH]c1cscc1C(=O)OC + hydrogen atom ([H]), 88.1
- C-H: [CH2]OC(=O)c1cscc1CC + hydrogen atom ([H]), 99.0
- C-O: CCc1cscc1[C]=O + methoxy radical (C[O]), 99.7
- C-H: [CH2]Cc1cscc1C(=O)OC + hydrogen atom ([H]), 102.0
- C-C: ethyl radical ([CH2]C) + COC(=O)c1[c]csc1, 106.3
- C-C: CCc1[c]csc1 + CO[C]=O, 110.5
- C-H: CCc1[c]scc1C(=O)OC + hydrogen atom ([H]), 117.9
- C-H: CCc1cs[c]c1C(=O)OC + hydrogen atom ([H]), 118.4